Calculated forces (±0.009 eV/Å), one bond to hydrogen stretched or pressed. Atoms in the order of the SMILES, hydrogens last

molecule,bond,relaxed length (Å),length (Å),"force on H, away from its neighbour (eV/Å)",energy above the relaxed shape (eV)
COCC1=CCC[C@H]1CN,C7–H19,1.089,1.198,-2.628,0.160
C[S@](=O)CC(O)(O)c1ccc(N)cc1,C10–H23,1.083,1.191,-2.761,0.166
O/C=C\OCC1CC1,C8–H17,1.080,1.296,-4.131,0.548
C=C[C@H](c1ccc(Cl)cc1)[S@@](C)=O,C1–H14,1.081,0.952,6.678,0.381
N#CCCO/C=C/C(F)F,C7–H16,1.079,1.188,-2.844,0.170
C=C[C@H](CCl)O/C=C\[C@@H]1CO1,C3–H15,1.096,1.315,-3.709,0.502